Calculated geometry (isolated molecules, Å, at the energy minimum)

CC(C)[C@@H]1CC[C@H](/C=N/O)[C@@H](F)[C@@H](O)[C@H]1[N+](=O)[O-], C11H19FN2O4

37
CC(C)[C@@H]1CC[C@H](/C=N/O)[C@@H](F)[C@@H](O)[C@H]1[N+](=O)[O-] C11H19FN2O4
F 1.96 2.44 1.92
O 1.99 0.64 -3.14
C 1.13 0.38 -0.98
H 3.11 -0.76 0.22
C -0.27 -0.56 1.75
C -1.17 -2.57 -1.97
C -0.84 -0.46 0.33
H -2.02 -2.55 -1.28
N 2.09 0.04 -2.08
C -0.51 -1.20 -2.10
C -0.52 1.62 3.03
O -2.44 2.40 3.78
H 0.60 1.26 -1.35
O 2.60 -0.29 0.89
H -3.35 2.10 3.75
H 1.19 0.40 2.99
H -0.47 -3.32 -1.61
H -0.12 2.51 3.51
C -1.51 -0.17 -2.61
H 0.41 2.18 0.70
C 1.97 0.79 0.24
C 0.41 0.71 2.29
H -1.66 -1.17 0.26
H -1.07 -0.81 2.44
H 2.72 1.51 -0.12
H -2.36 -0.07 -1.93
H -1.29 0.53 0.17
C 0.17 -0.79 -0.78
C 1.13 1.55 1.24
H 0.77 -1.64 -0.44
N -1.77 1.39 3.06
H -1.06 0.81 -2.75
H -1.91 -0.48 -3.58
H 0.46 -1.37 1.77
H 0.27 -1.31 -2.85
O 2.92 -0.83 -1.85
H -1.55 -2.90 -2.93

Rotational constants (GHz): 0.584, 0.289, 0.227

CC(C)[C@@H]1CC[C@H](/C=N/O)SCN([P@](C)C(C)C)C1, C14H29N2OPS

48
CC(C)[C@@H]1CC[C@H](/C=N/O)SCN([P@](C)C(C)C)C1 C14H29N2OPS
H -0.54 -0.67 -1.92
H 0.06 -3.41 -0.47
H -2.74 0.94 -3.17
C -3.64 0.31 0.12
C 0.53 2.76 -1.15
H -4.33 0.55 -2.52
H 1.05 -4.61 2.92
H -1.05 -3.83 0.84
C 2.83 2.69 -0.09
C 1.65 -0.89 -0.76
N 0.41 -0.71 -0.07
H -4.71 0.46 -0.01
H -1.38 2.72 -2.05
H 3.64 2.16 0.42
H 1.86 -2.96 1.21
C -0.79 -0.45 -0.87
C -2.87 1.00 -1.00
C 0.81 -2.97 1.53
H 1.60 -1.66 -1.54
H 1.33 0.67 2.47
H -1.56 -1.15 -0.57
H 1.36 -3.04 3.65
H 0.36 -4.84 0.52
N 2.91 3.94 -0.30
H -3.35 0.71 1.10
H 2.42 -1.16 -0.05
O 4.11 4.45 0.23
H 1.52 -0.76 3.47
H -3.46 -0.77 0.14
C 0.00 -3.81 0.54
H -3.16 2.06 -0.98
H 0.95 3.39 -1.94
P 0.16 -1.24 1.54
H -0.30 -3.54 3.30
C 0.73 -3.57 2.93
H 4.05 5.38 0.00
H -1.18 1.31 0.27
H -0.32 1.45 -2.62
C -3.26 0.44 -2.36
C -1.34 0.99 -0.77
S 2.21 0.60 -1.69
C -0.65 1.98 -1.72
C 1.65 1.91 -0.55
H 1.25 1.35 0.30
C 1.52 -0.40 2.44
H -3.04 -0.63 -2.42
H 2.51 -0.58 2.01
H 0.18 3.44 -0.37

Rotational constants (GHz): 0.335, 0.230, 0.164